Conformers, calculated (gas phase, atoms numbered as in the SMILES, hydrogens last, from a machine-learned potential, ±0.1 kcal/mol)

O=C(/C=C/[C@H](O)c1ccncc1)[C@@H]1CO1:

{"conformer": "1", "shape": "O1-C2-C3-C4 -2°; C3-C4-C5-O6 133°; C4-C5-O6-H19 175°; C4-C5-C7-C8 81°; O1-C2-C13-C14 -134°", "relative_energy_kcal_per_mol": 0.00}
{"conformer": "2", "shape": "O1-C2-C3-C4 173°; C3-C4-C5-O6 1°; C4-C5-O6-H19 180°; C4-C5-C7-C8 -96°; O1-C2-C13-C14 -39°", "relative_energy_kcal_per_mol": 1.76}
{"conformer": "3", "shape": "O1-C2-C3-C4 173°; C3-C4-C5-O6 -122°; C4-C5-O6-H19 61°; C4-C5-C7-C8 122°; O1-C2-C13-C14 -33°", "relative_energy_kcal_per_mol": 2.20}
{"conformer": "4", "shape": "O1-C2-C3-C4 171°; C3-C4-C5-O6 -122°; C4-C5-O6-H19 62°; C4-C5-C7-C8 -52°; O1-C2-C13-C14 -29°", "relative_energy_kcal_per_mol": 2.23}
{"conformer": "5", "shape": "O1-C2-C3-C4 169°; C3-C4-C5-O6 -125°; C4-C5-O6-H19 60°; C4-C5-C7-C8 -63°; O1-C2-C13-C14 -29°", "relative_energy_kcal_per_mol": 2.24}

O=C(/C=C\[C@H](O)c1ccncc1)[C@H]1CO1:

{"conformer": "1", "shape": "O1-C2-C3-C4 13°; C3-C4-C5-O6 -68°; C4-C5-O6-H19 72°; C4-C5-C7-C8 -59°; O1-C2-C13-C14 129°; hydrogen bond O6-H···O1 1.94 Å", "relative_energy_kcal_per_mol": 0.00}
{"conformer": "2", "shape": "O1-C2-C3-C4 -32°; C3-C4-C5-O6 69°; C4-C5-O6-H19 -60°; C4-C5-C7-C8 -43°; O1-C2-C13-C14 128°; hydrogen bond O6-H···O1 1.88 Å", "relative_energy_kcal_per_mol": 0.56}
{"conformer": "3", "shape": "O1-C2-C3-C4 -17°; C3-C4-C5-O6 -141°; C4-C5-O6-H19 -177°; C4-C5-C7-C8 -96°; O1-C2-C13-C14 132°", "relative_energy_kcal_per_mol": 0.67}
{"conformer": "4", "shape": "O1-C2-C3-C4 22°; C3-C4-C5-O6 -75°; C4-C5-O6-H19 71°; C4-C5-C7-C8 -59°; O1-C2-C13-C14 -36°; hydrogen bond O6-H···O1 1.99 Å", "relative_energy_kcal_per_mol": 1.94}

O=C(/C=C\[C@H](O)c1ccncc1)[C@@H]1CO1:

{"conformer": "1", "shape": "O1-C2-C3-C4 20°; C3-C4-C5-O6 -74°; C4-C5-O6-H19 71°; C4-C5-C7-C8 -60°; O1-C2-C13-C14 -133°; hydrogen bond O6-H···O1 1.98 Å", "relative_energy_kcal_per_mol": 0.00}
{"conformer": "2", "shape": "O1-C2-C3-C4 -9°; C3-C4-C5-O6 -146°; C4-C5-O6-H19 179°; C4-C5-C7-C8 -100°; O1-C2-C13-C14 -129°", "relative_energy_kcal_per_mol": 1.07}
{"conformer": "3", "shape": "O1-C2-C3-C4 -15°; C3-C4-C5-O6 -136°; C4-C5-O6-H19 71°; C4-C5-C7-C8 104°; O1-C2-C13-C14 -128°", "relative_energy_kcal_per_mol": 1.41}
{"conformer": "4", "shape": "O1-C2-C3-C4 -122°; C3-C4-C5-O6 -116°; C4-C5-O6-H19 69°; C4-C5-C7-C8 -67°; O1-C2-C13-C14 -126°; hydrogen bond O6-H···O15 2.11 Å", "relative_energy_kcal_per_mol": 2.10}

O=C(/C=C/[C@H](O)c1ccncc1)CCO:

{"conformer": "1", "shape": "O1-C2-C3-C4 0°; C3-C4-C5-O6 2°; C4-C5-O6-H19 -176°; C4-C5-C7-C8 -107°; O1-C2-C13-C14 -3°; hydrogen bond O15-H···O1 2.15 Å", "relative_energy_kcal_per_mol": 0.00}
{"conformer": "2", "shape": "O1-C2-C3-C4 5°; C3-C4-C5-O6 9°; C4-C5-O6-H19 62°; C4-C5-C7-C8 -79°; O1-C2-C13-C14 -3°; hydrogen bond O15-H···O1 2.16 Å", "relative_energy_kcal_per_mol": 0.74}
{"conformer": "3", "shape": "O1-C2-C3-C4 179°; C3-C4-C5-O6 7°; C4-C5-O6-H19 60°; C4-C5-C7-C8 89°; O1-C2-C13-C14 3°; hydrogen bond O15-H···O1 2.14 Å", "relative_energy_kcal_per_mol": 0.75}
{"conformer": "4", "shape": "O1-C2-C3-C4 -2°; C3-C4-C5-O6 -124°; C4-C5-O6-H19 55°; C4-C5-C7-C8 -65°; O1-C2-C13-C14 -3°; hydrogen bond O15-H···O1 2.17 Å", "relative_energy_kcal_per_mol": 0.82}
{"conformer": "5", "shape": "O1-C2-C3-C4 -5°; C3-C4-C5-O6 134°; C4-C5-O6-H19 174°; C4-C5-C7-C8 -95°; O1-C2-C13-C14 3°; hydrogen bond O15-H···O1 2.17 Å", "relative_energy_kcal_per_mol": 0.94}

O=C(/C=C\[C@H](O)c1ccncc1)CCO:

{"conformer": "1", "shape": "O1-C2-C3-C4 21°; C3-C4-C5-O6 -74°; C4-C5-O6-H19 71°; C4-C5-C7-C8 -56°; O1-C2-C13-C14 3°; hydrogen bond O6-H···O1 1.99 Å; hydrogen bond O15-H···O1 2.20 Å", "relative_energy_kcal_per_mol": 0.00}
{"conformer": "2", "shape": "O1-C2-C3-C4 -11°; C3-C4-C5-O6 -146°; C4-C5-O6-H19 -179°; C4-C5-C7-C8 -102°; O1-C2-C13-C14 -3°; hydrogen bond O15-H···O1 2.18 Å", "relative_energy_kcal_per_mol": 0.86}
{"conformer": "3", "shape": "O1-C2-C3-C4 -17°; C3-C4-C5-O6 -141°; C4-C5-O6-H19 -180°; C4-C5-C7-C8 -96°; O1-C2-C13-C14 5°; hydrogen bond O15-H···O1 2.17 Å", "relative_energy_kcal_per_mol": 0.89}
{"conformer": "4", "shape": "O1-C2-C3-C4 -25°; C3-C4-C5-O6 66°; C4-C5-O6-H19 -63°; C4-C5-C7-C8 -40°; O1-C2-C13-C14 5°; hydrogen bond O6-H···O1 1.89 Å; hydrogen bond O15-H···O1 2.27 Å", "relative_energy_kcal_per_mol": 1.18}
{"conformer": "5", "shape": "O1-C2-C3-C4 23°; C3-C4-C5-O6 -74°; C4-C5-O6-H19 70°; C4-C5-C7-C8 119°; O1-C2-C13-C14 75°; hydrogen bond O6-H···O1 1.96 Å", "relative_energy_kcal_per_mol": 2.10}

O=C(/C=C\CO)C(F)(F)F:

{"conformer": "1", "shape": "O1-C2-C3-C4 1°; C3-C4-C5-O6 179°; C4-C5-O6-H15 180°; O1-C2-C7-F8 1°", "relative_energy_kcal_per_mol": 0.00}
{"conformer": "2", "shape": "O1-C2-C3-C4 -14°; C3-C4-C5-O6 70°; C4-C5-O6-H15 -74°; O1-C2-C7-F8 -121°; hydrogen bond O6-H···O1 2.03 Å", "relative_energy_kcal_per_mol": 0.18}